## Calculated enthalpies of isomers of C6H9F3OSi (gas phase, 298.15 K, from a machine-learned potential, ±0.009 eV)

isomer: ΔH relative to the lowest isomer listed (eV)
- C=C([SiH3])CO/C=C/C(F)(F)F: 0.000
- C=C([SiH3])CO/C=C\C(F)(F)F: 0.129